One bond to hydrogen stretched or pressed: computed positions (Å) and forces (meV/Å, ±9); atoms in the order of the SMILES, hydrogens last

molecule,bond,relaxed length (Å),length (Å),"force on H, away from its neighbour (meV/Å)",energy above the relaxed shape (meV)
COC/N=C\C=C/c1ccc(N)cc1,C13–H27,1.082,0.995,3876,154
COP(=O)(OC)Oc1ccc(F)cc1,C13–H23,1.080,1.403,-4862,1057

# COC/N=C\C=C/c1ccc(N)cc1

atom x y z Fx Fy Fz
C1 -5.340 -0.557 -1.012 0 -3 7
O2 -4.497 0.331 -1.716 7 -1 -15
C3 -3.414 0.755 -0.944 -9 6 26
N4 -2.536 -0.350 -0.620 0 6 -7
C5 -1.413 -0.093 -0.066 -1 -25 1
C6 -0.924 1.218 0.360 -40 13 6
C7 0.350 1.502 0.695 41 40 16
C8 1.530 0.646 0.575 -12 -4 -10
C9 2.577 0.804 1.491 -16 -10 -16
C10 3.715 0.019 1.433 67 3 39
C11 3.860 -0.944 0.431 -86 77 47
N12 4.977 -1.772 0.397 32 -15 -16
C13 2.836 -1.088 -0.509 -355 2481 2733
C14 1.696 -0.304 -0.439 20 46 82
H15 -5.728 -0.084 -0.103 1 3 2
H16 -6.169 -0.796 -1.671 0 -3 -6
H17 -4.809 -1.469 -0.739 -2 0 3
H18 -2.901 1.511 -1.540 0 0 -2
H19 -3.777 1.216 -0.012 5 -7 -10
H20 -0.774 -0.946 0.149 -3 13 0
H21 -1.658 2.005 0.477 8 -11 -6
H22 0.541 2.485 1.114 -10 -21 -10
H23 2.488 1.550 2.270 4 4 6
H24 4.503 0.151 2.165 -24 -2 -15
H25 5.800 -1.390 0.830 -10 -10 -6
H26 5.179 -2.175 -0.503 3 6 18
H27 2.935 -1.753 -1.243 373 -2587 -2862
H28 0.940 -0.410 -1.205 3 -2 -6

# COP(=O)(OC)Oc1ccc(F)cc1

atom x y z Fx Fy Fz
C1 3.456 0.573 -1.240 13 -20 -1
O2 2.789 0.455 0.026 -16 -10 11
P3 1.406 -0.285 0.073 50 -28 -5
O4 1.310 -1.484 -0.750 -10 5 2
O5 1.145 -0.476 1.605 -7 20 -2
C6 1.647 -1.659 2.246 -11 -17 15
O7 0.410 0.892 -0.287 -56 33 3
C8 -0.967 0.691 -0.334 -20 -38 -50
C9 -1.527 -0.280 -1.151 -8 -10 -2
C10 -2.912 -0.407 -1.194 101 31 26
C11 -3.687 0.444 -0.428 -396 155 149
F12 -5.024 0.320 -0.474 32 -30 -27
C13 -3.135 1.419 0.383 -2410 2567 2331
C14 -1.752 1.542 0.430 -140 206 197
H15 2.936 1.293 -1.866 -2 11 -3
H16 3.491 -0.395 -1.734 4 14 3
H17 4.458 0.926 -1.024 -12 -2 -5
H18 1.428 -2.533 1.638 6 7 9
H19 2.719 -1.566 2.400 5 -2 -6
H20 1.140 -1.725 3.202 4 1 -9
H21 -0.887 -0.932 -1.725 6 -5 -5
H22 -3.386 -1.154 -1.813 -11 26 21
H23 -3.971 2.253 1.141 2856 -2910 -2649
H24 -1.278 2.286 1.050 21 -7 -1